Bond dissociation enthalpy by substituent (computed, gas phase, 298.15 K, machine-learned potential, ±3 kJ/mol):

substituent: molecule; product; bond dissociation enthalpy (kJ/mol)
acetamido: COC(=O)c1ccc2cccc(NC(C)=O)c2c1; COC(=O)c1[c]c2c(NC(C)=O)cccc2cc1 + [H]; 464.4
aminomethyl: COC(=O)c1ccc2cccc(CN)c2c1; COC(=O)c1[c]c2c(CN)cccc2cc1 + [H]; 469.1
vinyl: C=Cc1cccc2ccc(C(=O)OC)cc12; C=Cc1cccc2ccc(C(=O)OC)[c]c12 + [H]; 471.0
ethyl: CCc1cccc2ccc(C(=O)OC)cc12; CCc1cccc2ccc(C(=O)OC)[c]c12 + [H]; 471.3
dimethylamino: COC(=O)c1ccc2cccc(N(C)C)c2c1; COC(=O)c1[c]c2c(N(C)C)cccc2cc1 + [H]; 472.0
formyl: COC(=O)c1ccc2cccc(C=O)c2c1; COC(=O)c1[c]c2c(C=O)cccc2cc1 + [H]; 472.7
methyl: COC(=O)c1ccc2cccc(C)c2c1; COC(=O)c1[c]c2c(C)cccc2cc1 + [H]; 473.1
cyclopropyl: COC(=O)c1ccc2cccc(C3CC3)c2c1; COC(=O)c1[c]c2c(C3CC3)cccc2cc1 + [H]; 474.9
methylthio: COC(=O)c1ccc2cccc(SC)c2c1; COC(=O)c1[c]c2c(SC)cccc2cc1 + [H]; 475.3
bromo: COC(=O)c1ccc2cccc(Br)c2c1; COC(=O)c1[c]c2c(Br)cccc2cc1 + [H]; 477.9
ethynyl: C#Cc1cccc2ccc(C(=O)OC)cc12; C#Cc1cccc2ccc(C(=O)OC)[c]c12 + [H]; 480.1
cyano: COC(=O)c1ccc2cccc(C#N)c2c1; COC(=O)c1[c]c2c(C#N)cccc2cc1 + [H]; 482.0